## Reaction thermochemistry, computed (isolated molecules, 298.15 K, ±0.6 kcal/mol)

reaction,type,ΔH (kcal/mol),Gibbs energy of reaction (kcal/mol)
C=C[N+](=O)[O-] + Br -> CC(Br)[N+](=O)[O-],addition of hydrogen bromide to the C=C bond,-15.3,-4.8
C=C[Si](C)(C)C + ClCl -> C=C[Si](C)(C)CCl + Cl,chlorination of a saturated carbon,-25.4,-25.1
C=Cc1ccc(C#N)cc1 + BrBr -> N#Cc1ccc(C(Br)CBr)cc1,addition of bromine to the C=C bond,-25.6,-14.0
C=Cc1ccc(C(F)(F)F)cc1 + BrBr -> FC(F)(F)c1ccc(C(Br)CBr)cc1,addition of bromine to the C=C bond,-25.9,-14.1
C=Cc1ccc(Cl)cc1 + Cl -> ClCCc1ccc(Cl)cc1,addition of hydrogen chloride to the C=C bond,-12.7,-2.4
C=Cc1ccc(F)cc1 + BrBr -> Fc1ccc(C(Br)CBr)cc1,addition of bromine to the C=C bond,-26.4,-14.8